## Tautomeric equilibria (calculated, gas phase, 298.15 K, from a machine-learned potential, ±0.016 eV)

| tautomer A | tautomer B | ΔH (A to B) (eV) | ΔG (A to B) (eV) | B at equilibrium (%) |
| --- | --- | --- | --- | --- |
| CC(O)=CN=CC#N | CC(=O)CN=CC#N | 0.080 | 0.050 | 13 |
| C=C(O)CN=CC#N | CC(=O)CN=CC#N | -0.510 | -0.531 | >99 |